**Isomers, calculated (gas phase, 298.15 K, from a machine-learned potential, ±1.2 kJ/mol)**

C5H5F3O3:

isomer	enthalpy above the lowest of these (kJ/mol)
CC(=O)/C=C(\O)OC(F)(F)F	0.0
CC(=O)/C=C(/O)OC(F)(F)F	59.7

C6H9N3OS:

isomer	enthalpy above the lowest of these (kJ/mol)
C[C@@H](C/C=N\O)c1cnns1	0.0
C[C@@H](C/C=N/O)c1cnns1	0.5

C16H13N5O2S:

isomer	enthalpy above the lowest of these (kJ/mol)
O=C(Cc1[nH]cnc1/N=C/c1ccco1)c1cnc2c(n1)SCC2	0.0
O=C(Cc1[nH]cnc1/N=C\c1ccco1)c1cnc2c(n1)SCC2	15.9

C12H18FN3O2S2:

isomer	enthalpy above the lowest of these (kJ/mol)
CN[C@@]1(SC)CCCc2nsnc2[C@@H](CO)[C@@]1(F)C=O	0.0
CN[C@@]1(SC)CCCc2nsnc2[C@H](CO)[C@@]1(F)C=O	9.0
CN[C@@]1(SC)CCCc2nsnc2[C@H](CO)[C@]1(F)C=O	13.5
CN[C@@]1(SC)CCCc2nsnc2[C@@H](CO)[C@]1(F)C=O	40.3

C15H14ClNO:

isomer	enthalpy above the lowest of these (kJ/mol)
Nc1ccc([C@@H](O)/C=C/c2ccc(Cl)cc2)cc1	0.0
Nc1ccc([C@@H](O)/C=C\c2ccc(Cl)cc2)cc1	8.9

C17H24F2N2O2:

isomer	enthalpy above the lowest of these (kJ/mol)
N[C@@H]1C[C@H]2[C@@H](CC[C@@H]1/C=C\O)[C@H](NCc1ccoc1)[C@@H]2C(F)F	0.0
N[C@@H]1C[C@@H]2[C@@H](CC[C@@H]1/C=C\O)[C@@H](NCc1ccoc1)[C@H]2C(F)F	8.2
N[C@@H]1C[C@H]2[C@@H](CC[C@H]1/C=C/O)[C@H](NCc1ccoc1)[C@@H]2C(F)F	17.7
N[C@@H]1C[C@@H]2[C@H](CC[C@H]1/C=C/O)[C@@H](NCc1ccoc1)[C@H]2C(F)F	24.3